Conformers of C=C[C@@H](CCO)C[C@H](C=C)c1ccc(Cl)cc1 (computed, gas phase, atoms numbered as in the SMILES, hydrogens last, ±0.1 kcal/mol)

conformer  shape                                                                                       relative energy (kcal/mol)
1          C1-C2-C3-C4 110°; C2-C3-C4-C5 -65°; C3-C4-C5-O6 -59°; C4-C5-O6-H26 -64°; C2-C3-C7-C8 63°    0.00
2          C1-C2-C3-C4 114°; C2-C3-C4-C5 -65°; C3-C4-C5-O6 -60°; C4-C5-O6-H26 -66°; C2-C3-C7-C8 61°    0.28
3          C1-C2-C3-C4 121°; C2-C3-C4-C5 -62°; C3-C4-C5-O6 -176°; C4-C5-O6-H26 -175°; C2-C3-C7-C8 62°  0.42
4          C1-C2-C3-C4 113°; C2-C3-C4-C5 -179°; C3-C4-C5-O6 55°; C4-C5-O6-H26 176°; C2-C3-C7-C8 60°    0.67
5          C1-C2-C3-C4 118°; C2-C3-C4-C5 -170°; C3-C4-C5-O6 178°; C4-C5-O6-H26 -59°; C2-C3-C7-C8 62°   1.08